Conformers (calculated, gas phase, atoms numbered as in the SMILES, hydrogens last, ±0.4 kJ/mol):

COC(=O)c1sc(C)cc1OC

conformer: shape | energy above the lowest (kJ/mol)
1: C1-O2-C3-O4 0°; O2-C3-C5-S6 179°; C9-C10-O11-C12 0° | 0.00
2: C1-O2-C3-O4 0°; O2-C3-C5-S6 0°; C9-C10-O11-C12 0° | 0.52
3: C1-O2-C3-O4 -1°; O2-C3-C5-S6 -7°; C9-C10-O11-C12 124° | 3.37

CCc1cc2ccc(C(F)(F)F)cc2o1

1: C1-C2-C3-C4 0°; C7-C8-C9-F10 -43° | 0.00
2: C1-C2-C3-C4 -118°; C7-C8-C9-F10 42° | 0.53
3: C1-C2-C3-C4 -116°; C7-C8-C9-F10 -34° | 0.68
4: C1-C2-C3-C4 118°; C7-C8-C9-F10 -141° | 1.05

NCOC(=O)c1cccc(C(=O)O)c1

1: H15-N1-C2-O3 -61°; N1-C2-O3-C4 179°; C2-O3-C4-O5 1°; O3-C4-C6-C7 180°; C9-C10-C11-O12 179° | 0.00
2: H15-N1-C2-O3 -61°; N1-C2-O3-C4 -180°; C2-O3-C4-O5 0°; O3-C4-C6-C7 -180°; C9-C10-C11-O12 0° | 0.07
3: H15-N1-C2-O3 62°; N1-C2-O3-C4 -180°; C2-O3-C4-O5 0°; O3-C4-C6-C7 0°; C9-C10-C11-O12 0° | 1.09
4: H15-N1-C2-O3 -61°; N1-C2-O3-C4 179°; C2-O3-C4-O5 0°; O3-C4-C6-C7 0°; C9-C10-C11-O12 -179° | 2.72

O=C(Nc1cncnc1)[C@H]1NCC[C@H]2CCC[C@@H]21

1: O1-C2-N3-C4 0°; C2-N3-C4-C5 0°; O1-C2-C10-N11 154°; C2 on C10 equatorial; C15 on C14 equatorial; C17 on C18 equatorial; hydrogen bond N3-H···N11 2.14 Å | 0.00
2: O1-C2-N3-C4 -1°; C2-N3-C4-C5 0°; O1-C2-C10-N11 -153°; C2 on C10 equatorial; C15 on C14 equatorial; C17 on C18 equatorial; hydrogen bond N3-H···N11 2.11 Å | 4.33
3: O1-C2-N3-C4 -2°; C2-N3-C4-C5 4°; O1-C2-C10-N11 -46°; C2 on C10 equatorial; C15 on C14 equatorial; C17 on C18 equatorial | 12.92